# Calculated isomers (isolated molecules, 298.15 K)

## C5H13PSi (±0.17 kcal/mol)

isomer: enthalpy above the lowest of these (kcal/mol)
- C/C([SiH3])=C/P(C)C: 0.0
- C/C([SiH3])=C\P(C)C: 0.1

## C17H26ClNO4S (±0.3 kcal/mol)

- CC(C)(C)CO[C@H]1CCC[C@](Cl)(S(C)(=O)=O)[C@@H]1Oc1ccccn1: 0.0
- CC(C)(C)CO[C@H]1CCC[C@](Cl)(S(C)(=O)=O)[C@H]1Oc1ccccn1: 0.6
- CC(C)(C)CO[C@H]1CCC[C@@](Cl)(S(C)(=O)=O)[C@H]1Oc1ccccn1: 3.3
- CC(C)(C)CO[C@H]1CCC[C@@](Cl)(S(C)(=O)=O)[C@@H]1Oc1ccccn1: 4.5

## C8H17NO3S (±0.6 kcal/mol)

- CC(C)(C)CN(C=O)CS(C)(=O)=O: 0.0
- CC(C)CN(C)C(=O)CS(C)(=O)=O: 0.1
- CC(C)[C@H]1CN(S(C)(=O)=O)CCO1: 11.5
- CS(=O)(=O)[C@]1(N)CCCCCCO1: 13.6
- CO/C(CS(C)(=O)=O)=N/CC(C)C: 18.2
- CC(C)N1CCO[C@H](S(C)(=O)=O)C1: 24.3

## C11H12N2O3 (±0.3 kcal/mol)

- CN(/C=C/C=O)Cc1ccc([N+](=O)[O-])cc1: 0.0
- CN(/C=C\C=O)Cc1ccc([N+](=O)[O-])cc1: 4.8

## C9H13BN4O4 (±0.3 kcal/mol)

- O=C/C(=C\c1nn[nH]n1)[C@H]1CCC[C@@H](B(O)O)O1: 0.0
- O=C/C(=C/c1nn[nH]n1)[C@H]1CCC[C@@H](B(O)O)O1: 0.4
- O=C/C(=C\c1nn[nH]n1)[C@H]1CCC[C@H](B(O)O)O1: 4.5
- O=C/C(=C/c1nn[nH]n1)[C@H]1CCC[C@H](B(O)O)O1: 5.8

## C14H16FN3O (±0.3 kcal/mol)

- Nc1cccc2ncc(O[C@H]3CCCC[C@@H]3F)nc12: 0.0
- Nc1cccc2ncc(O[C@H]3CCCC[C@H]3F)nc12: 0.1

## C9H9F3N2O5S (±0.3 kcal/mol)

- CO[C@]1(O)c2c(cncc2S(N)(=O)=O)[C@@H]1OC(F)(F)F: 0.0
- CO[C@]1(O)c2c(cncc2S(N)(=O)=O)[C@H]1OC(F)(F)F: 2.9

## C18H21FN4O (±1 kcal/mol)

- CCCc1cc(/N=C/c2cc(F)cc(CN)c2CC(C)=O)cnn1: 0.0
- F[C@]1(/C=C/CCc2[nH]ncc2/C=N/c2cccnc2)CCCOC1: 5.5